Enthalpies of homolysis, calculated (gas phase, 298.15 K, machine-learned potential, ±0.5 kcal/mol)

**O=c1ccoc(C2CO2)c1**

bond: radicals formed | enthalpy of homolysis (kcal/mol)
- C-H: O=c1[c]c(C2CO2)occ1 + hydrogen atom ([H]) | 117.5
- C-H: O=c1[c]coc(C2CO2)c1 + hydrogen atom ([H]) | 116.5
- C-H: O=c1c[c]oc(C2CO2)c1 + hydrogen atom ([H]) | 112.9
- C-C: O=c1c[c]occ1 + [CH]1CO1 | 110.2
- C-H: O=c1ccoc(C2[CH]O2)c1 + hydrogen atom ([H]) | 104.6
- C-H: O=c1ccoc([C]2CO2)c1 + hydrogen atom ([H]) | 98.0

**CN(c1nccc(Cl)n1)C1CCCCCC1**

- C-H: CN(c1nc[c]c(Cl)n1)C1CCCCCC1 + hydrogen atom ([H]) | 117.2
- C-H: CN(c1n[c]cc(Cl)n1)C1CCCCCC1 + hydrogen atom ([H]) | 106.3
- C-N: C[N]C1CCCCCC1 + Clc1ccn[c]n1 | 104.9
- C-H: CN(c1nccc(Cl)n1)C1[CH]CCCCC1 + hydrogen atom ([H]) | 98.7
- C-H: CN(c1nccc(Cl)n1)C1C[CH]CCCC1 + hydrogen atom ([H]) | 97.4
- C-H: CN(c1nccc(Cl)n1)C1CC[CH]CCC1 + hydrogen atom ([H]) | 96.2
- C-H: CN([C]1CCCCCC1)c1nccc(Cl)n1 + hydrogen atom ([H]) | 92.4
- C-Cl: CN(c1n[c]ccn1)C1CCCCCC1 + chlorine atom ([Cl]) | 92.3
- C-H: [CH2]N(c1nccc(Cl)n1)C1CCCCCC1 + hydrogen atom ([H]) | 91.6
- C-N: methyl radical ([CH3]) + Clc1ccnc([N]C2CCCCCC2)n1 | 82.9
- C-N: C[N]c1nccc(Cl)n1 + [CH]1CCCCCC1 | 82.4

**O=C1CCC(F)CC1F**

- C-F: O=C1CC[CH]CC1F + fluorine atom ([F]) | 114.5
- C-F: O=C1[CH]CC(F)CC1 + fluorine atom ([F]) | 102.7
- C-H: O=C1CCC(F)[CH]C1F + hydrogen atom ([H]) | 101.1
- C-H: O=C1C[CH]C(F)CC1F + hydrogen atom ([H]) | 100.1
- C-H: O=C1CC[C](F)CC1F + hydrogen atom ([H]) | 99.7
- C-H: O=C1[CH]CC(F)CC1F + hydrogen atom ([H]) | 92.9
- C-H: O=C1CCC(F)C[C]1F + hydrogen atom ([H]) | 88.6

**Nc1cnccc1C1CC1**

- C-C: Nc1[c]ccnc1 + [CH]1CC1 | 113.6
- C-H: Nc1cnc[c]c1C1CC1 + hydrogen atom ([H]) | 112.8
- C-H: Nc1cnccc1C1[CH]C1 + hydrogen atom ([H]) | 108.9
- C-H: Nc1cn[c]cc1C1CC1 + hydrogen atom ([H]) | 108.2
- C-H: Nc1[c]nccc1C1CC1 + hydrogen atom ([H]) | 106.4
- C-N: amino radical ([NH2]) + [c]1cnccc1C1CC1 | 103.8
- C-H: Nc1cnccc1[C]1CC1 + hydrogen atom ([H]) | 97.2
- N-H: [NH]c1cnccc1C1CC1 + hydrogen atom ([H]) | 90.7